Computed deprotonation enthalpies (gas phase, 298.15 K, ±0.02 eV):

NCc1cc(S)no1

ion formed        atom  deprotonation enthalpy (eV)
NCc1cc([S-])no1   S     14.464
[NH-]Cc1cc(S)no1  N     16.571

CCCNC(=O)CO

ion formed       atom  deprotonation enthalpy (eV)
CCC[N-]C(=O)CO   N     15.223
CCCNC(=O)C[O-]   O     15.610
CCCNC(=O)[CH-]O  C     16.276

COC(O)(C[N+](=O)[O-])c1ccc(F)cc1

ion formed                            atom  deprotonation enthalpy (eV)
COC(O)([CH-][N+](=O)[O-])c1ccc(F)cc1  C     14.786
COC([O-])(C[N+](=O)[O-])c1ccc(F)cc1   O     14.924

CS(=O)(=O)C1CCN(C2CC2)C(=O)C1

ion formed                          atom  deprotonation enthalpy (eV)
CS(=O)(=O)C1[CH-]C(=O)N(C2CC2)CC1   C     15.423
[CH2-]S(=O)(=O)C1CCN(C2CC2)C(=O)C1  C     15.603
CS(=O)(=O)[C-]1CCN(C2CC2)C(=O)C1    C     15.663